Acidities of O=[N+]([O-])c1ccc(-c2cccnc2S)cc1 (computed, isolated molecules, 298.15 K, ±0.6 kcal/mol)

ion formed: atom; deprotonation enthalpy (kcal/mol)
O=[N+]([O-])c1ccc(-c2cccnc2[S-])cc1: S; 329.6